Computed reaction enthalpies from bond strengths (gas phase, 298.15 K, bond dissociation enthalpies in kJ/mol, from a machine-learned potential, ±2 kJ/mol)

O=C(CC(F)(F)F)OP(=O)(O)O + Cl -> O=C(Cl)CC(F)(F)F + O=P(O)(O)O: ΔH 23.4 kJ/mol
  broken: C-O in O=C(CC(F)(F)F)OP(=O)(O)O 418.8, Cl-H in Cl 431.1
  formed: C-Cl in O=C(Cl)CC(F)(F)F 346.7, O-H in O=P(O)(O)O 479.8